Conformers, calculated (isolated molecules, atoms numbered as in the SMILES, hydrogens last, ±0.1 kcal/mol)

c1cncc(CCc2cccc3ccnnc23)c1

conformer: shape | relative energy (kcal/mol)
1: C4-C5-C6-C7 80°; C5-C6-C7-C8 59°; C6-C7-C8-C9 -101° | 0.00
2: C4-C5-C6-C7 98°; C5-C6-C7-C8 -61°; C6-C7-C8-C9 101° | 0.09
3: C4-C5-C6-C7 -101°; C5-C6-C7-C8 -176°; C6-C7-C8-C9 -101° | 0.46
4: C4-C5-C6-C7 102°; C5-C6-C7-C8 -54°; C6-C7-C8-C9 -79° | 0.68
5: C4-C5-C6-C7 -86°; C5-C6-C7-C8 -179°; C6-C7-C8-C9 103° | 1.06

COC(=O)C[C@]1(F)CC[C@H]1O

1: C1-O2-C3-O4 0°; O2-C3-C5-C6 150°; C3-C5-C6-F7 -64°; C9-C10-O11-H22 164°; hydrogen bond O11-H···O4 2.05 Å | 0.00
2: C1-O2-C3-O4 0°; O2-C3-C5-C6 178°; C3-C5-C6-F7 -179°; C9-C10-O11-H22 62° | 0.51
3: C1-O2-C3-O4 0°; O2-C3-C5-C6 -136°; C3-C5-C6-F7 63°; C9-C10-O11-H22 63° | 0.89
4: C1-O2-C3-O4 0°; O2-C3-C5-C6 112°; C3-C5-C6-F7 -174°; C9-C10-O11-H22 63° | 1.18
5: C1-O2-C3-O4 1°; O2-C3-C5-C6 53°; C3-C5-C6-F7 56°; C9-C10-O11-H22 64° | 1.40